Calculated electron affinities of radicals (gas phase, 298.15 K, ±2 kJ/mol)

radical: anion, electron affinity (kJ/mol)
[CH2]C(=O)c1ncccc1OC: [CH2-]C(=O)c1ncccc1OC, 195.1
N#Cc1ccc(C2CC[C](C3CC3)C2=O)cc1: N#Cc1ccc(C2CC[C-](C3CC3)C2=O)cc1, 198.8
CCC(C)(C)[CH]S(C)(=O)=O: CCC(C)(C)[CH-]S(C)(=O)=O, 201.3
[CH2]S(=O)(=O)CC(C)(C)CC: [CH2-]S(=O)(=O)CC(C)(C)CC, 221.0
[O]CCc1cnsc1Cl: [O-]CCc1cnsc1Cl, 235.0
N#Cc1ccc([C]2CCC(C3CC3)C2=O)cc1: N#Cc1ccc([C-]2CCC(C3CC3)C2=O)cc1, 256.1